Computed enthalpies of isomers (gas phase, 298.15 K)

C11H8F4 (±0.2 kcal/mol)

isomer: enthalpy above the lowest of these (kcal/mol)
F/C=C\C=C\c1ccc(C(F)(F)F)cc1: 0.0
F/C=C/C=C/c1ccc(C(F)(F)F)cc1: 0.6
F/C=C\C=C/c1ccc(C(F)(F)F)cc1: 2.3
F/C=C/C=C\c1ccc(C(F)(F)F)cc1: 2.7

C12H14OSi (±0.2 kcal/mol)

C=C/C=C(\Cc1ccccc1)C(=O)[SiH3]: 0.0
C=C/C=C(/Cc1ccccc1)C(=O)[SiH3]: 3.1

C15H22BNO4 (±0.3 kcal/mol)

OB(O)[C@@]1(CCC[C@@H]2Cc3cnccc3CO2)CCCO1: 0.0
OB(O)[C@@]1(CCC[C@H]2Cc3cnccc3CO2)CCCO1: 0.1

C7H12N4OS (±0.2 kcal/mol)

O[C@@H]1CCS[C@@H]1NCc1cnn[nH]1: 0.0
O[C@@H]1CCS[C@H]1NCc1cnn[nH]1: 0.7

C7H15ClSi (±0.4 kcal/mol)

C/C(=C/[Si](C)(C)C)CCl: 0.0
C/C(=C\CCl)[Si](C)(C)C: 1.9
C[Si](C)(C)[C@@H]1C[C@H]1CCl: 6.4

C11H15NO2 (±0.6 kcal/mol)

CC(C)CNc1cccc(C(=O)O)c1: 0.0
CC(C)c1cccc(C(=O)OCN)c1: 2.0
CC(C)c1cccc(NCC(=O)O)c1: 2.2
CC(C)(C)[C@@H](c1ccccc1)[N+](=O)[O-]: 70.5

C11H20OSi (±0.6 kcal/mol)

CC(=O)[C@@H]1CCC=C[C@H]1[Si](C)(C)C: 0.0
CC(=O)CC1=CCC[C@@H]1[Si](C)(C)C: 2.0
C[Si](C)(C)[C@H]1C=C[C@H](CCO)C=C1: 14.9
CC(=O)C[C@@H]1C[C@@H]1/C=C/[Si](C)(C)C: 23.9
COC[C@H]1C=C[C@@H]([Si](C)(C)C)C=C1: 24.6
CC(=O)C/C=C(\C1CC1)[Si](C)(C)C: 27.2

C8H16N2O3 (±0.2 kcal/mol)

C[C@@](O)(CC(=O)O)[C@@H]1CNC[C@@H]1N: 0.0
C[C@@](O)(CC(=O)O)[C@@H]1CNC[C@H]1N: 0.8
C[C@@](O)(CC(=O)O)[C@H]1CNC[C@@H]1N: 2.0
C[C@@](O)(CC(=O)O)[C@H]1CNC[C@H]1N: 2.5